# Calculated heats of reaction (gas phase, 298.15 K, ±0.03 eV)

reaction	type	heat of reaction (eV)
CC(C)C1CCC(C(=O)O)CC1 + ClCl (chlorine) ⇌ CC(C)C1CCC(Cl)(C(=O)O)CC1 + Cl (hydrogen chloride)	chlorination of a saturated carbon	-1.252
CC(C)C1CCC(C(=O)O)CC1 + CO (methanol) ⇌ COC(=O)C1CCC(C(C)C)CC1 + O (water)	esterification with methanol	-0.206